**Computed geometry (isolated molecules, Å, at the energy minimum)**

13
C4H7ClO
H -1.08 1.21 -0.88
C 0.26 -0.01 -1.94
H 1.55 0.60 0.34
C 0.16 -0.01 1.49
H 0.33 0.66 -2.79
H 0.83 -0.93 -1.98
Cl -0.64 1.54 2.02
H 0.10 -0.65 2.37
C -0.52 0.28 -0.90
C -0.62 -0.59 0.32
H -1.66 -0.72 0.62
H -0.20 -1.57 0.11
O 1.49 0.19 1.22

Structure: C=CC[C@@H](O)Cl

47
C17H23FN2O4
F -0.92 1.29 -1.55
C -1.46 -0.04 0.32
H -0.17 4.38 -1.86
O -3.52 -3.72 -0.40
C -1.41 -2.77 -0.91
N 1.13 2.59 -0.23
H 0.00 -0.01 3.38
C 2.15 1.39 3.65
C 0.61 1.25 1.74
H -2.98 -1.75 -1.96
H -1.65 -4.62 -2.21
H 0.23 -4.90 -0.58
H 0.56 4.06 1.10
H -4.03 -4.12 0.32
H 2.30 2.33 1.79
C 0.32 -4.03 -1.23
C -0.98 -3.78 -2.02
H -1.29 3.86 -0.59
O -2.48 -0.64 -0.36
H -0.80 -3.25 -2.95
C 0.07 -2.73 -0.45
H 0.24 -2.73 0.62
H 2.46 0.34 3.56
H 2.34 0.28 -0.68
C -2.07 -1.51 -1.42
C -2.30 -3.44 0.11
C 1.97 2.33 -1.29
H 3.16 0.82 -2.17
C -1.19 -0.36 1.64
H -1.39 -0.99 -2.09
H 3.00 1.98 3.94
H 1.40 1.46 4.44
H 0.57 -1.87 -0.90
C 0.78 3.99 0.04
O -2.00 -3.71 1.25
H 1.66 4.59 -0.18
N 1.62 1.92 2.41
O 2.47 3.22 -1.94
H -1.79 -1.13 2.11
C 2.24 0.87 -1.59
C -0.68 0.95 -0.27
C 0.36 1.59 0.40
C -0.18 0.28 2.35
C -0.40 4.46 -0.80
H -0.63 5.50 -0.57
H 1.43 0.46 -2.18
H 1.24 -4.11 -1.80

Structure: CCN(C(C)=O)c1c(NC)ccc(OCC2(C(=O)O)CCC2)c1F

27
C9H17N
N 0.88 0.01 0.57
H -2.80 -0.32 -0.45
H -3.37 0.10 -2.86
H 3.25 -0.02 1.75
C -0.79 -0.96 -0.77
H -1.75 -0.42 -3.32
C 2.82 0.96 1.84
H 3.01 1.30 -0.34
C 0.13 -0.85 1.48
C 1.47 1.14 1.22
H -0.11 -2.69 0.37
H 3.03 1.49 2.75
H -2.66 -1.78 -1.40
C -0.65 -1.77 0.54
H -1.97 1.04 -2.37
H 0.40 0.83 -1.30
H 0.77 1.81 1.73
H -0.57 -0.25 2.10
C 2.66 1.76 0.57
H -0.84 1.08 -0.06
C -2.22 -0.80 -1.24
H -0.22 -1.46 -1.56
H 0.80 -1.38 2.16
H -1.63 -2.03 0.95
C -0.09 0.36 -0.45
H 2.78 2.83 0.63
C -2.34 0.03 -2.52

Structure: CC[C@@H]1CCN(C2CC2)C1

30
C9H18N2S
H 0.72 0.10 4.30
H -0.99 2.30 1.27
C 0.86 -1.02 -1.34
H 2.73 -1.12 0.49
H 1.50 0.80 -0.43
C -1.20 -0.41 -2.74
H -1.53 0.34 -3.46
C -1.91 -0.19 -1.41
C 1.77 -0.84 0.93
N -1.29 0.88 -0.62
C 0.57 0.06 3.23
H -0.13 1.94 3.41
H 0.76 -0.83 -3.48
H 0.75 2.03 1.23
S 2.22 0.02 2.46
H 0.27 -1.91 -1.09
H 0.64 0.69 -2.62
H -2.95 0.09 -1.61
H 1.26 -1.76 1.22
N -0.32 1.13 2.83
C 0.32 -0.36 -2.61
C 0.95 -0.09 -0.12
H 1.87 -1.37 -1.54
H -1.94 -1.12 -0.84
H -2.02 1.42 -0.18
H -1.51 -1.39 -3.13
H -0.88 -0.45 0.97
H 0.11 -0.90 2.99
C -0.40 0.40 0.44
C -0.21 1.55 1.44

Structure: C1CC[C@@H]2CSCNC[C@H]2NC1

31
C12H11N5O3
C 0.10 -1.07 -2.25
H 0.89 -2.97 -1.61
C 1.67 -1.44 -4.52
H 2.28 -1.59 -5.40
H -1.11 -2.80 -0.39
C 0.89 -0.29 -4.39
C -0.76 -1.86 0.05
N -1.12 0.81 1.80
N -0.03 3.94 2.64
C 0.89 -2.22 -2.38
O -1.42 0.19 -0.97
O -0.37 -0.87 3.16
N 0.34 3.21 3.70
H -2.60 -1.08 0.87
C 1.67 -2.40 -3.52
C -0.56 1.89 2.43
H -0.49 0.78 -3.14
C -0.98 -0.51 2.18
H 0.90 0.45 -5.17
C 0.11 -0.11 -3.26
H -1.50 0.99 0.88
H 0.26 -2.05 0.39
C 1.01 3.84 4.78
H 2.27 -3.30 -3.62
H 1.13 4.90 4.57
O 1.37 3.26 5.76
C -1.65 -1.49 1.23
N 0.03 1.91 3.61
C -0.74 -0.82 -1.05
H -1.86 -2.38 1.82
N -0.60 3.12 1.82

Structure: O=Cn1nnc(NC(=O)CCC(=O)c2ccccc2)n1

25
C10H11NO3
C 0.95 0.99 0.28
C 0.24 -2.25 -0.04
H -0.04 -1.89 2.45
H -0.45 0.61 2.86
C -0.83 2.14 -0.89
H 1.29 0.35 1.08
C 1.43 2.26 -1.72
O 1.30 -2.30 0.53
H 0.89 -3.05 -1.89
H 2.89 1.18 -0.58
C -0.99 0.10 2.07
H 2.14 2.62 -2.45
C -0.01 -2.60 -1.47
C 1.85 1.46 -0.67
H -0.26 3.22 -2.64
H -0.85 -3.28 -1.55
H -0.25 -1.69 -2.02
H -1.88 2.38 -0.95
C -0.76 -1.34 1.85
C -0.40 1.33 0.16
C 0.08 2.60 -1.82
N -2.00 -0.88 2.41
O -0.91 -1.84 0.55
O -1.38 0.92 1.02
H -2.06 -1.05 3.41

Structure: CC(=O)O[C@@H]1N[C@@H]1Oc1ccccc1